Geometry, calculated (isolated molecules, Å, at the energy minimum)

38
C12H23NOS
H -0.153 -0.120 5.353
C 1.310 0.385 -3.395
C -0.550 -0.684 -0.358
C 0.178 -0.553 -3.796
H -2.234 -1.545 -3.625
H 0.186 -2.405 1.536
C -0.258 0.265 -1.525
H -0.352 2.161 4.183
H -1.134 1.114 1.788
C 0.867 1.593 2.497
N -1.936 -1.231 -2.710
H -1.188 -0.050 3.941
H 1.831 1.099 2.365
H -1.172 -1.476 2.149
H 1.741 1.179 -1.388
H -0.102 -0.485 -4.848
S 0.746 -1.349 3.548
H -0.796 -2.219 -1.461
H -0.626 1.255 -1.257
C -0.096 -1.442 1.953
H -1.625 -0.633 -0.126
C 0.213 -0.348 0.931
H 1.042 2.657 2.333
H -1.428 0.751 -3.278
H -2.768 -0.899 -2.239
C 1.244 0.337 -1.869
C -0.957 -0.146 -2.861
H 1.263 1.621 4.599
H -0.051 1.747 0.576
O -0.210 -2.016 -0.715
H 1.105 1.394 -3.759
H 0.461 -1.585 -3.579
H 1.282 -0.398 0.704
H 1.725 -0.579 -1.524
H 2.278 0.080 -3.787
C 0.414 1.417 3.944
C -0.153 0.040 4.275
C -0.101 1.068 1.427
SMILES: N[C@@H]1CCC[C@@H]1[C@@H](O)[C@H]1CCCCSC1